# Bond lengths and angles (computed, gas phase, atoms numbered as in the SMILES, hydrogens last)

## CO[C@@H]1C[C@@H](C)[C@@H](N)[C@@H](Cl)C1

| bond | length (Å) |
| --- | --- |
| C1-O2 | 1.409 |
| O2-C3 | 1.423 |
| C3-C4 | 1.525 |
| C4-C5 | 1.526 |
| C5-C6 | 1.523 |
| C5-C7 | 1.536 |
| C7-N8 | 1.460 |
| C7-C9 | 1.523 |
| C9-Cl10 | 1.802 |
| C9-C11 | 1.517 |
| C11-C3 | 1.521 |
| C1-H12 | 1.095 |
| C1-H13 | 1.086 |
| C1-H14 | 1.093 |
| C3-H15 | 1.097 |
| C4-H16 | 1.091 |
| C4-H17 | 1.092 |
| C5-H18 | 1.094 |
| C6-H19 | 1.090 |
| C6-H20 | 1.091 |
| C6-H21 | 1.091 |
| C7-H22 | 1.098 |
| N8-H23 | 1.013 |
| N8-H24 | 1.011 |
| C9-H25 | 1.087 |
| C11-H26 | 1.089 |
| C11-H27 | 1.088 |

| angle | value (degrees) |
| --- | --- |
| C1-O2-C3 | 113.5 |
| O2-C3-C4 | 112.5 |
| O2-C3-C11 | 106.3 |
| C4-C3-C11 | 110.4 |
| C3-C4-C5 | 111.7 |
| C4-C5-C6 | 111.3 |
| C4-C5-C7 | 110.8 |
| C6-C5-C7 | 111.6 |
| C5-C7-N8 | 110.4 |
| C5-C7-C9 | 108.1 |
| N8-C7-C9 | 110.0 |
| C7-C9-Cl10 | 110.1 |
| C7-C9-C11 | 112.7 |
| Cl10-C9-C11 | 109.7 |

## CO[C@@H]1C[C@@H](C)[C@H](N)[C@@H](Cl)C1

| bond | length (Å) |
| --- | --- |
| C1-O2 | 1.409 |
| O2-C3 | 1.421 |
| C3-C4 | 1.522 |
| C4-C5 | 1.526 |
| C5-C6 | 1.523 |
| C5-C7 | 1.534 |
| C7-N8 | 1.455 |
| C7-C9 | 1.529 |
| C9-Cl10 | 1.802 |
| C9-C11 | 1.517 |
| C11-C3 | 1.518 |
| C1-H12 | 1.093 |
| C1-H13 | 1.086 |
| C1-H14 | 1.094 |
| C3-H15 | 1.097 |
| C4-H16 | 1.091 |
| C4-H17 | 1.095 |
| C5-H18 | 1.096 |
| C6-H19 | 1.092 |
| C6-H20 | 1.086 |
| C6-H21 | 1.090 |
| C7-H22 | 1.096 |
| N8-H23 | 1.012 |
| N8-H24 | 1.014 |
| C9-H25 | 1.089 |
| C11-H26 | 1.092 |
| C11-H27 | 1.089 |

| angle | value (degrees) |
| --- | --- |
| C1-O2-C3 | 113.5 |
| O2-C3-C4 | 112.5 |
| O2-C3-C11 | 106.4 |
| C4-C3-C11 | 110.0 |
| C3-C4-C5 | 112.7 |
| C4-C5-C6 | 110.2 |
| C4-C5-C7 | 110.8 |
| C6-C5-C7 | 111.4 |
| C5-C7-N8 | 109.7 |
| C5-C7-C9 | 109.8 |
| N8-C7-C9 | 113.9 |
| C7-C9-Cl10 | 109.5 |
| C7-C9-C11 | 113.1 |
| Cl10-C9-C11 | 108.7 |

## CO[C@@H]1C[C@H](C)[C@@H](N)[C@@H](Cl)C1

| bond | length (Å) |
| --- | --- |
| C1-O2 | 1.410 |
| O2-C3 | 1.417 |
| C3-C4 | 1.515 |
| C4-C5 | 1.528 |
| C5-C6 | 1.522 |
| C5-C7 | 1.535 |
| C7-N8 | 1.455 |
| C7-C9 | 1.523 |
| C9-Cl10 | 1.811 |
| C9-C11 | 1.517 |
| C11-C3 | 1.524 |
| C1-H12 | 1.086 |
| C1-H13 | 1.093 |
| C1-H14 | 1.094 |
| C3-H15 | 1.097 |
| C4-H16 | 1.095 |
| C4-H17 | 1.091 |
| C5-H18 | 1.095 |
| C6-H19 | 1.089 |
| C6-H20 | 1.090 |
| C6-H21 | 1.092 |
| C7-H22 | 1.098 |
| N8-H23 | 1.013 |
| N8-H24 | 1.010 |
| C9-H25 | 1.086 |
| C11-H26 | 1.094 |
| C11-H27 | 1.089 |

| angle | value (degrees) |
| --- | --- |
| C1-O2-C3 | 113.2 |
| O2-C3-C4 | 107.4 |
| O2-C3-C11 | 111.3 |
| C4-C3-C11 | 110.3 |
| C3-C4-C5 | 112.5 |
| C4-C5-C6 | 110.1 |
| C4-C5-C7 | 110.0 |
| C6-C5-C7 | 111.5 |
| C5-C7-N8 | 116.6 |
| C5-C7-C9 | 111.7 |
| N8-C7-C9 | 108.9 |
| C7-C9-Cl10 | 110.1 |
| C7-C9-C11 | 112.4 |
| Cl10-C9-C11 | 109.5 |

## CO[C@@H]1C[C@H](C)[C@@H](NN)O[C@H]2[C@H]1C[C@]1(NO)C[C@@H](C)[C@@H]21

| bond | length (Å) |
| --- | --- |
| C1-O2 | 1.409 |
| O2-C3 | 1.416 |
| C3-C4 | 1.536 |
| C4-C5 | 1.537 |
| C5-C6 | 1.530 |
| C5-C7 | 1.544 |
| C7-N8 | 1.443 |
| N8-N9 | 1.425 |
| C7-O10 | 1.435 |
| O10-C11 | 1.414 |
| C11-C12 | 1.564 |
| C12-C13 | 1.558 |
| C13-C14 | 1.536 |
| C14-N15 | 1.466 |
| N15-O16 | 1.444 |
| C14-C17 | 1.557 |
| C17-C18 | 1.580 |
| C18-C19 | 1.516 |
| C18-C20 | 1.557 |
| C12-C3 | 1.508 |
| C20-C14 | 1.512 |
| C20-C11 | 1.521 |
| C1-H21 | 1.093 |
| C1-H22 | 1.086 |
| C1-H23 | 1.095 |
| C3-H24 | 1.102 |
| C4-H25 | 1.092 |
| C4-H26 | 1.094 |
| C5-H27 | 1.096 |
| C6-H28 | 1.091 |
| C6-H29 | 1.089 |
| C6-H30 | 1.087 |
| C7-H31 | 1.092 |
| N8-H32 | 1.012 |
| N9-H33 | 1.016 |
| N9-H34 | 1.011 |
| C11-H35 | 1.093 |
| C12-H36 | 1.093 |
| C13-H37 | 1.092 |
| C13-H38 | 1.087 |
| N15-H39 | 1.014 |
| O16-H40 | 0.959 |
| C17-H41 | 1.089 |
| C17-H42 | 1.088 |
| C18-H43 | 1.090 |
| C19-H44 | 1.091 |
| C19-H45 | 1.091 |
| C19-H46 | 1.085 |
| C20-H47 | 1.097 |

| angle | value (degrees) |
| --- | --- |
| C1-O2-C3 | 114.0 |
| O2-C3-C4 | 110.8 |
| O2-C3-C12 | 107.7 |
| C4-C3-C12 | 109.4 |
| C3-C4-C5 | 118.1 |
| C4-C5-C6 | 108.9 |
| C4-C5-C7 | 116.8 |
| C6-C5-C7 | 107.5 |
| C5-C7-N8 | 107.7 |
| C5-C7-O10 | 116.8 |
| N8-C7-O10 | 111.7 |
| C7-N8-N9 | 113.9 |
| C7-O10-C11 | 112.9 |
| O10-C11-C12 | 108.7 |

## CO[C@@H]1C[C@@H](C)[C@@H](O)NCO[C@]1(Br)C#N

| bond | length (Å) |
| --- | --- |
| C1-O2 | 1.412 |
| O2-C3 | 1.408 |
| C3-C4 | 1.536 |
| C4-C5 | 1.533 |
| C5-C6 | 1.526 |
| C5-C7 | 1.528 |
| C7-O8 | 1.414 |
| C7-N9 | 1.444 |
| N9-C10 | 1.415 |
| C10-O11 | 1.447 |
| O11-C12 | 1.375 |
| C12-Br13 | 1.992 |
| C12-C14 | 1.471 |
| C14#N15 | 1.155 |
| C12-C3 | 1.543 |
| C1-H16 | 1.093 |
| C1-H17 | 1.093 |
| C1-H18 | 1.085 |
| C3-H19 | 1.091 |
| C4-H20 | 1.091 |
| C4-H21 | 1.091 |
| C5-H22 | 1.093 |
| C6-H23 | 1.090 |
| C6-H24 | 1.086 |
| C6-H25 | 1.092 |
| C7-H26 | 1.095 |
| O8-H27 | 0.960 |
| N9-H28 | 1.007 |
| C10-H29 | 1.088 |
| C10-H30 | 1.087 |

| angle | value (degrees) |
| --- | --- |
| C1-O2-C3 | 112.9 |
| O2-C3-C4 | 111.9 |
| O2-C3-C12 | 104.9 |
| C4-C3-C12 | 111.8 |
| C3-C4-C5 | 116.3 |
| C4-C5-C6 | 112.4 |
| C4-C5-C7 | 112.9 |
| C6-C5-C7 | 112.1 |
| C5-C7-O8 | 106.4 |
| C5-C7-N9 | 115.1 |
| O8-C7-N9 | 110.6 |
| C7-N9-C10 | 117.6 |
| N9-C10-O11 | 116.7 |
| C10-O11-C12 | 119.5 |

## CO[C@@H]1C[C@H](C)[C@@H](O)NCO[C@@]1(Br)C#N

| bond | length (Å) |
| --- | --- |
| C1-O2 | 1.415 |
| O2-C3 | 1.407 |
| C3-C4 | 1.521 |
| C4-C5 | 1.537 |
| C5-C6 | 1.525 |
| C5-C7 | 1.528 |
| C7-O8 | 1.409 |
| C7-N9 | 1.447 |
| N9-C10 | 1.412 |
| C10-O11 | 1.457 |
| O11-C12 | 1.378 |
| C12-Br13 | 1.987 |
| C12-C14 | 1.475 |
| C14#N15 | 1.156 |
| C12-C3 | 1.539 |
| C1-H16 | 1.093 |
| C1-H17 | 1.092 |
| C1-H18 | 1.085 |
| C3-H19 | 1.099 |
| C4-H20 | 1.093 |
| C4-H21 | 1.092 |
| C5-H22 | 1.092 |
| C6-H23 | 1.087 |
| C6-H24 | 1.090 |
| C6-H25 | 1.092 |
| C7-H26 | 1.097 |
| O8-H27 | 0.961 |
| N9-H28 | 1.007 |
| C10-H29 | 1.085 |
| C10-H30 | 1.087 |

| angle | value (degrees) |
| --- | --- |
| C1-O2-C3 | 113.1 |
| O2-C3-C4 | 111.1 |
| O2-C3-C12 | 107.0 |
| C4-C3-C12 | 116.5 |
| C3-C4-C5 | 115.4 |
| C4-C5-C6 | 111.0 |
| C4-C5-C7 | 111.0 |
| C6-C5-C7 | 109.4 |
| C5-C7-O8 | 106.7 |
| C5-C7-N9 | 116.6 |
| O8-C7-N9 | 109.6 |
| C7-N9-C10 | 119.8 |
| N9-C10-O11 | 118.1 |
| C10-O11-C12 | 121.7 |